Deprotonation enthalpies, calculated (gas phase, 298.15 K, from a machine-learned potential, ±0.5 kcal/mol):

C=C(C)C(N)(O)CC#N

{"ion_formed": "C=C(C)C(N)([O-])CC#N", "atom": "O", "deprotonation_enthalpy_kcal_per_mol": 354.4}
{"ion_formed": "C=C(C)C(N)(O)[CH-]C#N", "atom": "C", "deprotonation_enthalpy_kcal_per_mol": 361.9}
{"ion_formed": "C=C(C)C([NH-])(O)CC#N", "atom": "N", "deprotonation_enthalpy_kcal_per_mol": 368.6}

C=C(C)C(N)(O)CC(C)=O

{"ion_formed": "C=C(C)C(N)(O)[CH-]C(C)=O", "atom": "C", "deprotonation_enthalpy_kcal_per_mol": 351.0}
{"ion_formed": "C=C(C)C(N)(O)CC([CH2-])=O", "atom": "C", "deprotonation_enthalpy_kcal_per_mol": 351.7}
{"ion_formed": "C=C(C)C(N)([O-])CC(C)=O", "atom": "O", "deprotonation_enthalpy_kcal_per_mol": 358.5}
{"ion_formed": "C=C(C)C([NH-])(O)CC(C)=O", "atom": "N", "deprotonation_enthalpy_kcal_per_mol": 374.2}

C=C(C)C(N)(O)Cc1ccc(C#N)cc1

{"ion_formed": "C=C(C)C(N)([O-])Cc1ccc(C#N)cc1", "atom": "O", "deprotonation_enthalpy_kcal_per_mol": 353.0}
{"ion_formed": "C=C(C)C([NH-])(O)Cc1ccc(C#N)cc1", "atom": "N", "deprotonation_enthalpy_kcal_per_mol": 366.5}